# Electron affinities of radicals (computed, gas phase, 298.15 K, ±3 kJ/mol)

radical: anion | electron affinity (kJ/mol)
[C]#Cc1cccc(C(=O)OCc2ccccc2)c1: [C-]#Cc1cccc(C(=O)OCc2ccccc2)c1 | 327.3